Computed bonds broken and formed (gas phase, 298.15 K, bond dissociation enthalpies in kJ/mol, machine-learned potential, ±2 kJ/mol):

CCOc1nc[nH]n1 + OO (hydrogen peroxide) -> O (water) + OCCOc1nc[nH]n1
Broken: H-C in CCOc1nc[nH]n1 430.1, O-O in OO (hydrogen peroxide) 209.5
Formed: H-O in O (water) 496.4, C-O in OCCOc1nc[nH]n1 401.8
ΔH = 639.6 - 898.2 = -258.6 kJ/mol

CCOc1ncc2[nH]nnc2n1 + C (methane) -> CCOC + c1ncc2[nH]nnc2n1
Broken: O-C in CCOc1ncc2[nH]nnc2n1 454.3, C-H in C (methane) 438.0
Formed: O-C in CCOC 350.4, C-H in c1ncc2[nH]nnc2n1 460.9
ΔH = 892.3 - 811.3 = 81.0 kJ/mol